Torsional profiles (calculated, isolated molecules, the rest relaxed at each angle, atoms numbered as in the SMILES, hydrogens last, machine-learned potential, ±0.1 kcal/mol):

**O=c1ccoc(CCl)c1**

O5-C6-C7-Cl8 angle (degrees),torsional energy (kcal/mol)
0,3.7
15,3.2
30,2.1
45,0.9
60,0.1
75,0.0
90,0.5
105,1.3
120,1.8
135,1.7
150,1.3
165,0.8
180,0.6
195,0.8
210,1.3
225,1.7
240,1.8
255,1.3
270,0.5
285,0.0
300,0.1
315,0.9
330,2.1
345,3.2

**O=C(C1CCC1)C1CC1**

O1-C2-C3-C4 angle (degrees),torsional energy (kcal/mol)
0,0.0
15,0.1
30,0.6
45,0.8
60,0.8
75,0.5
90,0.2
105,0.0
120,0.1
135,0.6
150,1.3
165,2.1
180,2.6
195,2.1
210,1.3
225,0.6
240,0.1
255,0.0
270,0.2
285,0.5
300,0.8
315,0.8
330,0.6
345,0.1

**Cc1ccc(/C=C/Cl)cc1**

C4-C5-C6-C7 angle (degrees),torsional energy (kcal/mol)
0,0.0
15,0.0
30,0.2
45,0.8
60,1.7
75,2.7
90,3.2
105,2.7
120,1.7
135,0.7
150,0.2
165,0.0
180,0.0
195,0.0
210,0.2
225,0.7
240,1.7
255,2.7
270,3.2
285,2.7
300,1.7
315,0.8
330,0.2
345,0.0

**C1=CC(Cc2ccccc2)C=CN1**

C2-C3-C4-C5 angle (degrees),torsional energy (kcal/mol)
0,4.7
15,3.9
30,2.4
45,0.8
60,0.0
75,0.5
90,1.8
105,3.3
120,3.9
135,3.1
150,1.6
165,0.3
180,0.1
195,0.3
210,1.6
225,3.1
240,3.9
255,3.3
270,1.8
285,0.5
300,0.0
315,0.8
330,2.4
345,3.9